Isomers (computed, gas phase, 298.15 K)

**C8H15NOS (±0.9 kJ/mol)**

| isomer | ΔH relative to the lowest isomer listed (kJ/mol) |
| --- | --- |
| CS[C@@H]1CCC[C@@]1(C)/C=N/O | 2 |
| CS[C@@H]1CCC[C@@]1(C)/C=N\O | 8 |
| CS[C@@H]1CCC[C@]1(C)/C=N\O | 10 |
| CS[C@@H]1CCC[C@]1(C)/C=N/O | 0 |

**C5H8O2S (±1.5 kJ/mol)**

| isomer | ΔH relative to the lowest isomer listed (kJ/mol) |
| --- | --- |
| CS(=O)(=O)[C@@H]1C=CC1 | 111 |
| CCOC(=S)CC=O | 4 |
| CC(=O)O[C@@H]1C[C@H]1S | 0 |

**C9H12N2S (±0.9 kJ/mol)**

| isomer | ΔH relative to the lowest isomer listed (kJ/mol) |
| --- | --- |
| c1nc2c([nH]1)[C@@H]1SCCC[C@H]1C2 | 4 |
| c1nc2c([nH]1)[C@@H]1SCCC[C@@H]1C2 | 0 |

**C14H25N7O (±4 kJ/mol)**

| isomer | ΔH relative to the lowest isomer listed (kJ/mol) |
| --- | --- |
| CC[C@@](Cc1nnn[nH]1)(C[C@@H]1CN[C@H]2C[C@H](C)N[C@@H]12)C(N)=O | 0 |
| C[C@@H](C1CCCCC1)[C@]1(NC(=O)Nc2nnn[nH]2)CCNC1 | 13 |